Bond strengths, calculated (gas phase, 298.15 K, ±2 kJ/mol)

**CSc1cc2ccc(Cl)cc2o1**

bond: radicals formed | bond dissociation enthalpy (kJ/mol)
- C-S: [CH3] (methyl radical) + [S]c1cc2ccc(Cl)cc2o1 | 255
- C-S: C[S] + Clc1ccc2c[c]oc2c1 | 394
- C-Cl: CSc1cc2cc[c]cc2o1 + [Cl] (chlorine atom) | 405
- C-H: [CH2]Sc1cc2ccc(Cl)cc2o1 + [H] (hydrogen atom) | 401
- C-H: CSc1[c]c2ccc(Cl)cc2o1 + [H] (hydrogen atom) | 505
- C-H: CSc1cc2[c]cc(Cl)cc2o1 + [H] (hydrogen atom) | 476
- C-H: CSc1cc2c[c]c(Cl)cc2o1 + [H] (hydrogen atom) | 481
- C-H: CSc1cc2ccc(Cl)[c]c2o1 + [H] (hydrogen atom) | 489

**COCC1=CCCC1c1ccc(C#N)cc1**

- C-O: [CH3] (methyl radical) + N#Cc1ccc(C2CCC=C2C[O])cc1 | 352
- C-O: C[O] (methoxy radical) + [CH2]C1=CCCC1c1ccc(C#N)cc1 | 296
- C-C: [CH2]OC + N#Cc1ccc(C2[C]=CCC2)cc1 | 429
- C-C: COCC1=CCC[CH]1 + N#Cc1cc[c]cc1 | 378
- C-C: COCC1=CCCC1c1cc[c]cc1 + [C]#N | 562
- C-H: [CH2]OCC1=CCCC1c1ccc(C#N)cc1 + [H] (hydrogen atom) | 402
- C-H: CO[CH]C1=CCCC1c1ccc(C#N)cc1 + [H] (hydrogen atom) | 342
- C-H: COCC1=[C]CCC1c1ccc(C#N)cc1 + [H] (hydrogen atom) | 476
- C-H: COCC1=C[CH]CC1c1ccc(C#N)cc1 + [H] (hydrogen atom) | 352
- C-H: COCC1=CC[CH]C1c1ccc(C#N)cc1 + [H] (hydrogen atom) | 404
- C-H: COCC1=CCC[C]1c1ccc(C#N)cc1 + [H] (hydrogen atom) | 326
- C-H: COCC1=CCCC1c1[c]cc(C#N)cc1 + [H] (hydrogen atom) | 472
- C-H: COCC1=CCCC1c1c[c]c(C#N)cc1 + [H] (hydrogen atom) | 478

**CN(C)c1ccc(C=O)s1**

- C-N: [CH3] (methyl radical) + C[N]c1ccc(C=O)s1 | 267
- C-N: C[N]C + O=Cc1cc[c]s1 | 423
- C-C: CN(C)c1cc[c]s1 + [CH]=O (formyl radical) | 450
- C-H: [CH2]N(C)c1ccc(C=O)s1 + [H] (hydrogen atom) | 381
- C-H: CN(C)c1[c]cc(C=O)s1 + [H] (hydrogen atom) | 484
- C-H: CN(C)c1c[c]c(C=O)s1 + [H] (hydrogen atom) | 482
- C-H: CN(C)c1ccc([C]=O)s1 + [H] (hydrogen atom) | 376

**COCC=CCNC(C)=O**

- C-O: [CH3] (methyl radical) + CC(=O)NCC=CC[O] | 351
- C-O: C[O] (methoxy radical) + [CH2]C=CCNC(C)=O | 295
- C-C: [CH2]OC + [CH]=CCNC(C)=O | 407
- C-C: [CH]=CCOC + [CH2]NC(C)=O | 396
- C-N: [CH2]C=CCOC + CC([NH])=O | 338
- C-N: COCC=CC[NH] + C[C]=O (acetyl radical) | 405
- C-C: COCC=CCN[C]=O + [CH3] (methyl radical) | 369
- C-H: [CH2]OCC=CCNC(C)=O + [H] (hydrogen atom) | 403
- C-H: CO[CH]C=CCNC(C)=O + [H] (hydrogen atom) | 342
- C-H: COC[C]=CCNC(C)=O + [H] (hydrogen atom) | 459
- C-H: COCC=[C]CNC(C)=O + [H] (hydrogen atom) | 455
- C-H: COCC=C[CH]NC(C)=O + [H] (hydrogen atom) | 326
- N-H: COCC=CC[N]C(C)=O + [H] (hydrogen atom) | 452
- C-H: [CH2]C(=O)NCC=CCOC + [H] (hydrogen atom) | 412